A distorted molecule, computed forces (eV/Å, ±0.009) and positions (Å). Atoms in the order of the SMILES, hydrogens last

## COc1ccc(CC(=O)O/N=C/B(O)O)cc1

Energy above the relaxed shape: 0.379 eV

29
forces, positions
C 0.025 -0.004 0.006 0.857 0.194 -4.360
O 0.008 0.006 -0.004 1.616 0.235 -3.166
C -0.146 -0.079 0.064 1.058 -0.328 -2.064
C -0.010 0.008 -0.062 -0.196 -0.931 -2.033
C 0.013 0.003 -0.013 -0.670 -1.478 -0.841
C 0.026 0.007 0.045 0.084 -1.432 0.323
C -0.005 -0.020 -0.006 -0.431 -2.029 1.611
C 0.014 0.040 0.010 -1.868 -1.667 1.899
O -0.026 -0.022 -0.004 -2.787 -2.431 1.849
O 0.017 -0.008 -0.009 -2.154 -0.368 2.245
N -0.009 0.017 0.011 -1.033 0.479 2.186
C 0.012 -0.013 -0.004 -1.342 1.682 2.484
B 0.008 -0.020 -0.013 -0.152 2.708 2.384
O -0.010 -0.006 0.003 1.008 2.379 1.765
O -0.019 0.016 0.012 -0.327 3.937 2.927
C -0.098 -0.051 -0.015 1.342 -0.827 0.274
C -5.802 -2.779 0.185 1.829 -0.280 -0.900
H -0.012 0.009 0.005 -0.087 0.728 -4.246
H 0.000 0.001 0.001 1.462 0.684 -5.115
H -0.001 -0.003 0.000 0.657 -0.835 -4.664
H 0.007 -0.001 0.022 -0.812 -0.983 -2.918
H -0.011 -0.001 0.001 -1.647 -1.943 -0.830
H -0.004 0.006 0.000 0.196 -1.704 2.439
H 0.003 -0.003 0.004 -0.416 -3.117 1.566
H -0.004 -0.003 -0.002 -2.362 1.936 2.763
H 0.002 0.005 0.000 0.980 1.494 1.385
H 0.012 0.006 -0.002 0.443 4.497 2.808
H -0.003 0.005 -0.015 1.950 -0.789 1.171
H 6.011 2.885 -0.221 2.685 0.133 -0.936